**Acidities of CC(=O)Nc1cccc(NCCl)c1, computed (gas phase, 298.15 K, ±0.02 eV)**

ion formed,atom,deprotonation enthalpy (eV)
CC(=O)[N-]c1cccc(NCCl)c1,N,14.982
[CH2-]C(=O)Nc1cccc(NCCl)c1,C,15.802